Conformers (calculated, isolated molecules, atoms numbered as in the SMILES, hydrogens last, ±0.4 kJ/mol)

c1cncc(SCNC[C@@]23CCCN[C@H]2CNCO3)c1

conformer: shape, ΔE (kJ/mol)
1: C4-C5-S6-C7 130°; C5-S6-C7-N8 -85°; S6-C7-N8-C9 65°; C7-N8-C9-C10 -165°; N8-C9-C10-C11 81°; C9 on C10 axial; O19 on C10 equatorial; C16 on C15 equatorial; C9 on C10 axial; C11 on C10 equatorial; N14 on C15 equatorial, 0.00
2: C4-C5-S6-C7 81°; C5-S6-C7-N8 -63°; S6-C7-N8-C9 -77°; C7-N8-C9-C10 -175°; N8-C9-C10-C11 -58°; C9 on C10 axial; O19 on C10 equatorial; C16 on C15 equatorial; C9 on C10 axial; C11 on C10 equatorial; N14 on C15 equatorial; hydrogen bond N8-H···N14 2.17 Å, 5.62
3: C4-C5-S6-C7 85°; C5-S6-C7-N8 62°; S6-C7-N8-C9 59°; C7-N8-C9-C10 100°; N8-C9-C10-C11 -164°; C9 on C10 axial; O19 on C10 equatorial; C16 on C15 equatorial; C9 on C10 axial; C11 on C10 equatorial; N14 on C15 equatorial, 7.87
4: C4-C5-S6-C7 0°; C5-S6-C7-N8 -68°; S6-C7-N8-C9 -70°; C7-N8-C9-C10 -103°; N8-C9-C10-C11 69°; C9 on C10 axial; O19 on C10 equatorial; C16 on C15 equatorial; C9 on C10 axial; C11 on C10 equatorial; N14 on C15 equatorial; hydrogen bond N8-H···O19 2.30 Å, 9.26
5: C4-C5-S6-C7 106°; C5-S6-C7-N8 -69°; S6-C7-N8-C9 168°; C7-N8-C9-C10 77°; N8-C9-C10-C11 44°; C9 on C10 axial; O19 on C10 equatorial; C16 on C15 equatorial; C9 on C10 axial; C11 on C10 equatorial; N14 on C15 equatorial, 10.33

CP(C)C(=O)C(=O)C(N)=O

1: C1-P2-C4-O5 -142°; P2-C4-C6-O7 69°; C4-C6-C8-N9 -164°; C6-C8-N9-H17 -175°, 0.00
2: C1-P2-C4-O5 17°; P2-C4-C6-O7 74°; C4-C6-C8-N9 -168°; C6-C8-N9-H17 -3°, 6.73

CC(=O)C/C=C\c1cccc([SiH3])c1

1: C1-C2-C4-C5 75°; C2-C4-C5-C6 104°; C5-C6-C7-C8 143°, 0.00
2: C1-C2-C4-C5 58°; C2-C4-C5-C6 101°; C5-C6-C7-C8 144°, 0.42
3: C1-C2-C4-C5 75°; C2-C4-C5-C6 104°; C5-C6-C7-C8 -38°, 0.47
4: C1-C2-C4-C5 86°; C2-C4-C5-C6 -109°; C5-C6-C7-C8 130°, 3.12
5: C1-C2-C4-C5 -85°; C2-C4-C5-C6 108°; C5-C6-C7-C8 52°, 3.37